# Electron affinities of radicals (calculated, isolated molecules, 298.15 K, ±3 kJ/mol)

radical	anion	electron affinity (kJ/mol)
[S]c1cc2cccc(Cc3ccccc3)c2[nH]1	[S-]c1cc2cccc(Cc3ccccc3)c2[nH]1	228.1
SC1=Cc2cccc(Cc3ccccc3)c2[N]1	Sc1cc2cccc(Cc3ccccc3)c2[n-]1	261.3
O=S(=O)([N]c1ccccc1)c1cc2cnccc2c(B(O)O)n1	O=S(=O)([N-]c1ccccc1)c1cc2cnccc2c(B(O)O)n1	335.1
[O]B(O)c1nc(S(=O)(=O)Nc2ccccc2)cc2cnccc12	O=S(=O)(Nc1ccccc1)c1cc2cnccc2c(B([O-])O)n1	407.0